Enthalpies of isomers, computed (gas phase, 298.15 K)

C11H20ClNO4S (±0.3 kcal/mol):

isomer: enthalpy above the lowest of these (kcal/mol)
CO[C@@H]1CC[C@@H](Cl)[C@H](C(N)=O)[C@@H](S(C)(=O)=O)CC1: 6.0
CO[C@@H]1CC[C@@H](Cl)[C@@H](C(N)=O)[C@H](S(C)(=O)=O)CC1: 4.9
CO[C@@H]1CC[C@H](Cl)[C@H](C(N)=O)[C@@H](S(C)(=O)=O)CC1: 2.2
CO[C@@H]1CC[C@H](Cl)[C@@H](C(N)=O)[C@@H](S(C)(=O)=O)CC1: 0.0

C5H9NS (±0.17 kcal/mol):

C=C(S)/C=C\CN: 2.8
C=C(S)/C=C/CN: 0.0

C17H27NO5 (±1 kcal/mol):

C#C[C@@]1(N)COC[C@@H]2[C@@H](C(=O)OCOCC)C[C@@H](C)[C@]2(OC)C1: 23.6
CCCc1cc([C@@](C=O)(CO)OC)c(OCC)cc1OCCN: 0.0